Computed conformers of C=CO[C@@H](/C=C\C1CCC1)c1ccc(C)cc1 (isolated molecules, atoms numbered as in the SMILES, hydrogens last, from a machine-learned potential, ±0.4 kJ/mol)

| conformer | shape | energy above the lowest (kJ/mol) |
| --- | --- | --- |
| 1 | C1-C2-O3-C4 4°; C2-O3-C4-C5 165°; O3-C4-C5-C6 -138°; C5-C6-C7-C8 -119°; O3-C4-C11-C12 152° | 0.00 |
| 2 | C1-C2-O3-C4 4°; C2-O3-C4-C5 165°; O3-C4-C5-C6 -139°; C5-C6-C7-C8 138°; O3-C4-C11-C12 152° | 0.01 |
| 3 | C1-C2-O3-C4 173°; C2-O3-C4-C5 170°; O3-C4-C5-C6 -133°; C5-C6-C7-C8 138°; O3-C4-C11-C12 -28° | 5.78 |
| 4 | C1-C2-O3-C4 2°; C2-O3-C4-C5 161°; O3-C4-C5-C6 134°; C5-C6-C7-C8 141°; O3-C4-C11-C12 139° | 7.12 |
| 5 | C1-C2-O3-C4 8°; C2-O3-C4-C5 153°; O3-C4-C5-C6 72°; C5-C6-C7-C8 -153°; O3-C4-C11-C12 -2° | 7.84 |